Electron affinities of radicals, computed (isolated molecules, 298.15 K, machine-learned potential, ±0.4 kcal/mol)

| radical | anion | electron affinity (kcal/mol) |
| --- | --- | --- |
| COCC=CC[NH] | COCC=CC[NH-] | 24.5 |
| N#C[C](N)CCC(=O)O | N#C[C-](N)CCC(=O)O | 26.8 |
| C=C[C](N)C(=O)OCN | C=C[C-](N)C(=O)OCN | 31.4 |
| C=CC([NH])C(=O)OCN | C=CC([NH-])C(=O)OCN | 32.3 |
| C=CC[CH]S(C)=O | C=CC[CH-]S(C)=O | 38.2 |
| O=C[CH]OCS | O=C[CH-]OCS | 40.7 |
| C=N[CH]S(C)=O | C=N[CH-]S(C)=O | 40.8 |
| [CH2]S(=O)CCC=C | C=CCCS([CH2-])=O | 42.0 |
| [CH2]S(=O)CN=C | C=NCS([CH2-])=O | 43.6 |
| N#CC(N)C[CH]C(=O)O | N#CC(N)C[CH-]C(=O)O | 54.6 |
| O=CCOC[S] | O=CCOC[S-] | 59.5 |
| O=[N+]([O-])C=CC[S] | O=[N+]([O-])C=CC[S-] | 65.0 |
| N#CC(N)CCC([O])=O | N#CC(N)CCC(=O)[O-] | 90.9 |